# Geometry and vibrations (computed, gas phase, Å, at the energy minimum)

## CC(C)(C)CCOO, C6H14O2

22
CC(C)(C)CCOO
C -1.952 -0.677 0.406
C -0.649 0.076 0.145
C -0.577 1.290 1.068
C -0.650 0.547 -1.311
C 0.511 -0.895 0.419
C 1.912 -0.316 0.509
O 2.347 0.404 -0.636
O 2.465 -0.555 -1.714
H -2.018 -1.569 -0.220
H -2.813 -0.045 0.185
H -2.020 -0.991 1.449
H -0.532 0.983 2.115
H 0.296 1.905 0.853
H -1.462 1.914 0.941
H 0.226 1.154 -1.533
H -1.535 1.154 -1.510
H -0.680 -0.307 -1.993
H 0.499 -1.688 -0.332
H 0.329 -1.385 1.382
H 2.629 -1.112 0.720
H 1.983 0.430 1.301
H 1.694 -0.318 -2.244

Vibrational wavenumbers, cm⁻¹: 63, 105, 197, 215, 247, 272, 285, 302, 318, 345, 382, 407, 414, 455, 584, 723, 825, 877, 884, 947, 953, 961, 994, 1009, 1057, 1076, 1126, 1213, 1245, 1286, 1307, 1325, 1374, 1390, 1397, 1402, 1409, 1428, 1476, 1483, 1488, 1496, 1502, 1514, 1519, 1536, 3018, 3019, 3023, 3027, 3044, 3069, 3089, 3098, 3100, 3102, 3104, 3111, 3118, 3759
Zero-point energy: 123.7 kcal/mol
Entropy at 298.15 K (vibrations below 60 cm^-1 counted as 60): 399.2 J/(mol K)
Rotational constants (GHz): 3.218, 1.276, 1.202

## C[C@@H](CC#N)OO, C4H7NO2

14
C[C@@H](CC#N)OO
C 0.335 1.524 0.158
C -0.208 0.187 -0.291
C 0.337 -0.982 0.533
C 1.770 -1.156 0.316
N 2.905 -1.257 0.119
O -1.613 0.277 -0.105
O -2.189 -0.932 -0.670
H 1.420 1.523 0.085
H -0.059 2.323 -0.465
H 0.054 1.714 1.193
H 0.001 0.014 -1.349
H 0.153 -0.795 1.591
H -0.179 -1.897 0.252
H -2.727 -0.544 -1.368

Vibrational wavenumbers, cm⁻¹: 73, 141, 160, 199, 217, 276, 342, 371, 446, 488, 550, 849, 886, 909, 958, 966, 1113, 1124, 1184, 1253, 1306, 1362, 1370, 1404, 1425, 1479, 1497, 1510, 2298, 3050, 3054, 3075, 3133, 3136, 3147, 3790
Zero-point energy: 69.4 kcal/mol
Entropy at 298.15 K (vibrations below 60 cm^-1 counted as 60): 368.4 J/(mol K)
Rotational constants (GHz): 4.864, 1.596, 1.284

## C[C@@H](F)OO, C2H5FO2

10
C[C@@H](F)OO
C -1.206 0.511 -0.346
C 0.180 -0.060 -0.274
F 1.108 0.951 -0.471
O 0.347 -0.580 0.996
O 1.584 -1.327 0.991
H -1.335 1.257 0.434
H -1.347 0.979 -1.316
H -1.940 -0.280 -0.216
H 0.396 -0.820 -1.022
H 2.213 -0.632 1.224

Vibrational wavenumbers, cm⁻¹: 153, 209, 266, 325, 372, 545, 590, 865, 896, 968, 1119, 1157, 1202, 1380, 1390, 1395, 1431, 1494, 1499, 3068, 3106, 3159, 3161, 3764
Zero-point energy: 47.9 kcal/mol
Entropy at 298.15 K (vibrations below 60 cm^-1 counted as 60): 313.5 J/(mol K)
Rotational constants (GHz): 8.859, 4.021, 3.013

## C[C@@H](OO)C(N)=O, C3H7NO3

14
C[C@@H](OO)C(N)=O
C -0.687 -1.045 -1.199
C 0.049 0.120 -0.565
O -0.962 0.986 -0.068
O -0.290 2.194 0.387
C 0.987 -0.387 0.524
N 0.530 -0.260 1.790
O 2.033 -0.928 0.223
H -1.316 -0.694 -2.014
H -1.308 -1.547 -0.460
H 0.044 -1.751 -1.585
H 0.658 0.647 -1.299
H -0.642 2.829 -0.247
H -0.249 0.344 1.977
H 1.153 -0.508 2.537

Vibrational wavenumbers, cm⁻¹: 62, 143, 218, 220, 228, 274, 302, 384, 466, 509, 567, 608, 741, 816, 870, 940, 1050, 1115, 1123, 1176, 1325, 1343, 1369, 1403, 1410, 1497, 1508, 1620, 1774, 3057, 3082, 3141, 3154, 3601, 3737, 3785
Zero-point energy: 69.5 kcal/mol
Entropy at 298.15 K (vibrations below 60 cm^-1 counted as 60): 367.6 J/(mol K)
Rotational constants (GHz): 3.397, 2.366, 1.723

## C[C@@H](OO)[C@@H]1CO1, C4H8O3

15
C[C@@H](OO)[C@@H]1CO1
C -1.610 0.804 -0.303
C -0.636 -0.070 0.460
O -0.696 -1.353 -0.140
O -0.144 -2.303 0.805
C 0.765 0.491 0.376
C 1.614 0.200 -0.775
O 1.839 -0.452 0.488
H -2.618 0.409 -0.211
H -1.339 0.839 -1.357
H -1.592 1.819 0.092
H -0.935 -0.168 1.506
H 0.797 -2.073 0.741
H 0.935 1.412 0.924
H 2.390 0.897 -1.060
H 1.230 -0.453 -1.547

Vibrational wavenumbers, cm⁻¹: 108, 195, 205, 250, 272, 310, 408, 544, 570, 625, 778, 857, 877, 919, 961, 1006, 1068, 1095, 1145, 1167, 1181, 1204, 1281, 1342, 1382, 1413, 1435, 1450, 1493, 1508, 1527, 3051, 3059, 3127, 3129, 3137, 3148, 3228, 3658
Zero-point energy: 77.4 kcal/mol
Entropy at 298.15 K (vibrations below 60 cm^-1 counted as 60): 348.3 J/(mol K)
Rotational constants (GHz): 3.293, 2.795, 1.784

## C[C@@H](OO)[C@H]1CO1, C4H8O3

15
C[C@@H](OO)[C@H]1CO1
C -0.046 1.147 -1.449
C 0.219 -0.162 -0.733
O 1.532 -0.257 -0.197
O 1.811 0.939 0.576
C -0.814 -0.465 0.330
C -0.525 -1.381 1.428
O -0.535 0.043 1.645
H 0.751 1.348 -2.160
H -0.990 1.081 -1.989
H -0.102 1.973 -0.746
H 0.204 -0.986 -1.453
H 1.219 0.794 1.332
H -1.848 -0.335 0.027
H 0.458 -1.829 1.479
H -1.335 -1.909 1.911

Vibrational wavenumbers, cm⁻¹: 95, 178, 225, 247, 283, 318, 439, 512, 572, 708, 746, 832, 872, 910, 962, 1002, 1050, 1109, 1154, 1165, 1179, 1183, 1281, 1335, 1366, 1414, 1441, 1452, 1493, 1508, 1527, 3044, 3055, 3128, 3133, 3137, 3156, 3230, 3646
Zero-point energy: 77.3 kcal/mol
Entropy at 298.15 K (vibrations below 60 cm^-1 counted as 60): 348.0 J/(mol K)
Rotational constants (GHz): 3.922, 2.415, 1.951